Bonds broken and formed (computed, gas phase, 298.15 K, bond dissociation enthalpies in kJ/mol, from a machine-learned potential, ±3 kJ/mol)

COc1cc(-c2ccccc2)ccn1 + C (methane) -> Cc1ccccc1 (toluene) + COc1ccccn1 (2-methoxypyridine): ΔH 30 kJ/mol
  broken: C-C in COc1cc(-c2ccccc2)ccn1 493, C-H in C (methane) 438
  formed: C-C in Cc1ccccc1 (toluene) 431, C-H in COc1ccccn1 (2-methoxypyridine) 470